**Calculated reaction enthalpies from bond strengths (gas phase, 298.15 K, bond dissociation enthalpies in kcal/mol, from a machine-learned potential, ±0.5 kcal/mol)**

CC(=O)ONC(=O)NCN + hydrogen fluoride, F -> fluoromethane, CF + NCNC(=O)NOC=O
Broken: C-C in CC(=O)ONC(=O)NCN 95.5, F-H in hydrogen fluoride, F 136.3
Formed: C-F in fluoromethane, CF 110.3, C-H in NCNC(=O)NOC=O 99.1
ΔH = 231.8 - 209.4 = 22.4 kcal/mol

CC(C)(C)NC(=O)Nc1ccncc1 + methane, C -> Cc1ccncc1 + CC(C)(C)NC(N)=O
Broken: C-N in CC(C)(C)NC(=O)Nc1ccncc1 105.1, C-H in methane, C 104.7
Formed: C-C in Cc1ccncc1 103.3, N-H in CC(C)(C)NC(N)=O 106.8
ΔH = 209.8 - 210.1 = -0.3 kcal/mol

CC(C)NC(=O)NC(C)(C)C + water, O -> CC(C)(C)NC(=O)O + CC(C)N
Broken: C-N in CC(C)NC(=O)NC(C)(C)C 93.0, O-H in water, O 118.6
Formed: C-O in CC(C)(C)NC(=O)O 108.4, N-H in CC(C)N 100.7
ΔH = 211.6 - 209.1 = 2.5 kcal/mol